Bond dissociation enthalpies, computed (isolated molecules, 298.15 K, ±2 kJ/mol):

CC#Cc1ccc(C(=O)O)cc1

{"bond": "C-C", "radicals_formed": "[C]#CC + O=C(O)c1cc[c]cc1", "bond_dissociation_enthalpy_kj_per_mol": 585}
{"bond": "C-C", "radicals_formed": "methyl radical ([CH3]) + [C]#Cc1ccc(C(=O)O)cc1", "bond_dissociation_enthalpy_kj_per_mol": 522}
{"bond": "C-H", "radicals_formed": "CC#Cc1c[c]c(C(=O)O)cc1 + hydrogen atom ([H])", "bond_dissociation_enthalpy_kj_per_mol": 481}
{"bond": "C-H", "radicals_formed": "CC#Cc1[c]cc(C(=O)O)cc1 + hydrogen atom ([H])", "bond_dissociation_enthalpy_kj_per_mol": 478}
{"bond": "C-O", "radicals_formed": "CC#Cc1ccc([C]=O)cc1 + hydroxyl radical ([OH])", "bond_dissociation_enthalpy_kj_per_mol": 458}
{"bond": "O-H", "radicals_formed": "CC#Cc1ccc(C([O])=O)cc1 + hydrogen atom ([H])", "bond_dissociation_enthalpy_kj_per_mol": 458}
{"bond": "C-C", "radicals_formed": "CC#Cc1cc[c]cc1 + O=[C]O", "bond_dissociation_enthalpy_kj_per_mol": 449}
{"bond": "C-H", "radicals_formed": "[CH2]C#Cc1ccc(C(=O)O)cc1 + hydrogen atom ([H])", "bond_dissociation_enthalpy_kj_per_mol": 370}

CC(=O)Cc1ccc(CN)cc1

{"bond": "C-H", "radicals_formed": "CC(=O)Cc1c[c]c(CN)cc1 + hydrogen atom ([H])", "bond_dissociation_enthalpy_kj_per_mol": 471}
{"bond": "C-H", "radicals_formed": "CC(=O)Cc1[c]cc(CN)cc1 + hydrogen atom ([H])", "bond_dissociation_enthalpy_kj_per_mol": 470}
{"bond": "N-H", "radicals_formed": "CC(=O)Cc1ccc(C[NH])cc1 + hydrogen atom ([H])", "bond_dissociation_enthalpy_kj_per_mol": 418}
{"bond": "C-C", "radicals_formed": "[CH2]C(C)=O + NCc1cc[c]cc1", "bond_dissociation_enthalpy_kj_per_mol": 407}
{"bond": "C-H", "radicals_formed": "[CH2]C(=O)Cc1ccc(CN)cc1 + hydrogen atom ([H])", "bond_dissociation_enthalpy_kj_per_mol": 404}
{"bond": "C-C", "radicals_formed": "CC(=O)Cc1cc[c]cc1 + [CH2]N", "bond_dissociation_enthalpy_kj_per_mol": 400}
{"bond": "C-C", "radicals_formed": "methyl radical ([CH3]) + NCc1ccc(C[C]=O)cc1", "bond_dissociation_enthalpy_kj_per_mol": 355}
{"bond": "C-H", "radicals_formed": "CC(=O)[CH]c1ccc(CN)cc1 + hydrogen atom ([H])", "bond_dissociation_enthalpy_kj_per_mol": 349}
{"bond": "C-H", "radicals_formed": "CC(=O)Cc1ccc([CH]N)cc1 + hydrogen atom ([H])", "bond_dissociation_enthalpy_kj_per_mol": 335}
{"bond": "C-N", "radicals_formed": "[CH2]c1ccc(CC(C)=O)cc1 + amino radical ([NH2])", "bond_dissociation_enthalpy_kj_per_mol": 306}
{"bond": "C-C", "radicals_formed": "acetyl radical (C[C]=O) + [CH2]c1ccc(CN)cc1", "bond_dissociation_enthalpy_kj_per_mol": 298}

CC(=O)Cc1ccc(N)cc1

{"bond": "C-H", "radicals_formed": "CC(=O)Cc1c[c]c(N)cc1 + hydrogen atom ([H])", "bond_dissociation_enthalpy_kj_per_mol": 474}
{"bond": "C-H", "radicals_formed": "CC(=O)Cc1[c]cc(N)cc1 + hydrogen atom ([H])", "bond_dissociation_enthalpy_kj_per_mol": 470}
{"bond": "C-N", "radicals_formed": "CC(=O)Cc1cc[c]cc1 + amino radical ([NH2])", "bond_dissociation_enthalpy_kj_per_mol": 436}
{"bond": "C-C", "radicals_formed": "[CH2]C(C)=O + Nc1cc[c]cc1", "bond_dissociation_enthalpy_kj_per_mol": 410}
{"bond": "C-H", "radicals_formed": "[CH2]C(=O)Cc1ccc(N)cc1 + hydrogen atom ([H])", "bond_dissociation_enthalpy_kj_per_mol": 403}
{"bond": "N-H", "radicals_formed": "CC(=O)Cc1ccc([NH])cc1 + hydrogen atom ([H])", "bond_dissociation_enthalpy_kj_per_mol": 379}
{"bond": "C-C", "radicals_formed": "methyl radical ([CH3]) + Nc1ccc(C[C]=O)cc1", "bond_dissociation_enthalpy_kj_per_mol": 355}
{"bond": "C-H", "radicals_formed": "CC(=O)[CH]c1ccc(N)cc1 + hydrogen atom ([H])", "bond_dissociation_enthalpy_kj_per_mol": 341}
{"bond": "C-C", "radicals_formed": "acetyl radical (C[C]=O) + [CH2]c1ccc(N)cc1", "bond_dissociation_enthalpy_kj_per_mol": 295}

CC(=O)Nc1ccc(C(C)C)cc1

{"bond": "C-H", "radicals_formed": "CC(=O)Nc1[c]cc(C(C)C)cc1 + hydrogen atom ([H])", "bond_dissociation_enthalpy_kj_per_mol": 471}
{"bond": "C-H", "radicals_formed": "CC(=O)Nc1c[c]c(C(C)C)cc1 + hydrogen atom ([H])", "bond_dissociation_enthalpy_kj_per_mol": 469}
{"bond": "C-N", "radicals_formed": "CC([NH])=O + CC(C)c1cc[c]cc1", "bond_dissociation_enthalpy_kj_per_mol": 459}
{"bond": "C-H", "radicals_formed": "[CH2]C(C)c1ccc(NC(C)=O)cc1 + hydrogen atom ([H])", "bond_dissociation_enthalpy_kj_per_mol": 425}
{"bond": "C-C", "radicals_formed": "CC(=O)Nc1cc[c]cc1 + isopropyl radical (C[CH]C)", "bond_dissociation_enthalpy_kj_per_mol": 424}
{"bond": "C-H", "radicals_formed": "[CH2]C(=O)Nc1ccc(C(C)C)cc1 + hydrogen atom ([H])", "bond_dissociation_enthalpy_kj_per_mol": 409}
{"bond": "N-H", "radicals_formed": "CC(=O)[N]c1ccc(C(C)C)cc1 + hydrogen atom ([H])", "bond_dissociation_enthalpy_kj_per_mol": 398}
{"bond": "C-C", "radicals_formed": "methyl radical ([CH3]) + CC(C)c1ccc(N[C]=O)cc1", "bond_dissociation_enthalpy_kj_per_mol": 367}
{"bond": "C-H", "radicals_formed": "C[C](C)c1ccc(NC(C)=O)cc1 + hydrogen atom ([H])", "bond_dissociation_enthalpy_kj_per_mol": 361}
{"bond": "C-N", "radicals_formed": "acetyl radical (C[C]=O) + CC(C)c1ccc([NH])cc1", "bond_dissociation_enthalpy_kj_per_mol": 344}
{"bond": "C-C", "radicals_formed": "C[CH]c1ccc(NC(C)=O)cc1 + methyl radical ([CH3])", "bond_dissociation_enthalpy_kj_per_mol": 318}

CC(=O)Nc1ccc(CO)cc1

{"bond": "C-H", "radicals_formed": "CC(=O)Nc1[c]cc(CO)cc1 + hydrogen atom ([H])", "bond_dissociation_enthalpy_kj_per_mol": 472}
{"bond": "C-H", "radicals_formed": "CC(=O)Nc1c[c]c(CO)cc1 + hydrogen atom ([H])", "bond_dissociation_enthalpy_kj_per_mol": 471}
{"bond": "C-N", "radicals_formed": "CC([NH])=O + OCc1cc[c]cc1", "bond_dissociation_enthalpy_kj_per_mol": 460}
{"bond": "O-H", "radicals_formed": "CC(=O)Nc1ccc(C[O])cc1 + hydrogen atom ([H])", "bond_dissociation_enthalpy_kj_per_mol": 440}
{"bond": "C-C", "radicals_formed": "CC(=O)Nc1cc[c]cc1 + [CH2]O", "bond_dissociation_enthalpy_kj_per_mol": 418}
{"bond": "C-H", "radicals_formed": "[CH2]C(=O)Nc1ccc(CO)cc1 + hydrogen atom ([H])", "bond_dissociation_enthalpy_kj_per_mol": 410}
{"bond": "N-H", "radicals_formed": "CC(=O)[N]c1ccc(CO)cc1 + hydrogen atom ([H])", "bond_dissociation_enthalpy_kj_per_mol": 401}
{"bond": "C-C", "radicals_formed": "methyl radical ([CH3]) + O=[C]Nc1ccc(CO)cc1", "bond_dissociation_enthalpy_kj_per_mol": 368}
{"bond": "C-H", "radicals_formed": "CC(=O)Nc1ccc([CH]O)cc1 + hydrogen atom ([H])", "bond_dissociation_enthalpy_kj_per_mol": 348}
{"bond": "C-N", "radicals_formed": "acetyl radical (C[C]=O) + [NH]c1ccc(CO)cc1", "bond_dissociation_enthalpy_kj_per_mol": 346}
{"bond": "C-O", "radicals_formed": "[CH2]c1ccc(NC(C)=O)cc1 + hydroxyl radical ([OH])", "bond_dissociation_enthalpy_kj_per_mol": 338}

CC(=O)Nc1ccc(Cc2ccccc2)cc1

{"bond": "C-H", "radicals_formed": "CC(=O)Nc1ccc(Cc2cc[c]cc2)cc1 + hydrogen atom ([H])", "bond_dissociation_enthalpy_kj_per_mol": 472}
{"bond": "C-H", "radicals_formed": "CC(=O)Nc1[c]cc(Cc2ccccc2)cc1 + hydrogen atom ([H])", "bond_dissociation_enthalpy_kj_per_mol": 471}
{"bond": "C-H", "radicals_formed": "CC(=O)Nc1ccc(Cc2[c]cccc2)cc1 + hydrogen atom ([H])", "bond_dissociation_enthalpy_kj_per_mol": 471}
{"bond": "C-H", "radicals_formed": "CC(=O)Nc1c[c]c(Cc2ccccc2)cc1 + hydrogen atom ([H])", "bond_dissociation_enthalpy_kj_per_mol": 471}
{"bond": "C-H", "radicals_formed": "CC(=O)Nc1ccc(Cc2c[c]ccc2)cc1 + hydrogen atom ([H])", "bond_dissociation_enthalpy_kj_per_mol": 470}
{"bond": "C-N", "radicals_formed": "CC([NH])=O + [c]1ccc(Cc2ccccc2)cc1", "bond_dissociation_enthalpy_kj_per_mol": 459}
{"bond": "C-H", "radicals_formed": "[CH2]C(=O)Nc1ccc(Cc2ccccc2)cc1 + hydrogen atom ([H])", "bond_dissociation_enthalpy_kj_per_mol": 409}
{"bond": "N-H", "radicals_formed": "CC(=O)[N]c1ccc(Cc2ccccc2)cc1 + hydrogen atom ([H])", "bond_dissociation_enthalpy_kj_per_mol": 399}
{"bond": "C-C", "radicals_formed": "CC(=O)Nc1cc[c]cc1 + benzyl radical ([CH2]c1ccccc1)", "bond_dissociation_enthalpy_kj_per_mol": 382}
{"bond": "C-C", "radicals_formed": "[CH2]c1ccc(NC(C)=O)cc1 + phenyl radical ([c]1ccccc1)", "bond_dissociation_enthalpy_kj_per_mol": 376}
{"bond": "C-C", "radicals_formed": "methyl radical ([CH3]) + O=[C]Nc1ccc(Cc2ccccc2)cc1", "bond_dissociation_enthalpy_kj_per_mol": 367}
{"bond": "C-H", "radicals_formed": "CC(=O)Nc1ccc([CH]c2ccccc2)cc1 + hydrogen atom ([H])", "bond_dissociation_enthalpy_kj_per_mol": 345}
{"bond": "C-N", "radicals_formed": "acetyl radical (C[C]=O) + [NH]c1ccc(Cc2ccccc2)cc1", "bond_dissociation_enthalpy_kj_per_mol": 344}